## Computed vibrations (gas phase, harmonic)

### CC(=O)c1cnc(CO)nc1, C7H8N2O2

Frequencies (harmonic, cm-1): 47, 62, 95, 155, 165, 249, 255, 326, 370, 408, 459, 462, 494, 602, 612, 654, 724, 754, 853, 959, 969, 1011, 1044, 1052, 1054, 1109, 1125, 1215, 1260, 1266, 1302, 1326, 1332, 1394, 1413, 1454, 1477, 1488, 1496, 1510, 1599, 1641, 1754, 3030, 3047, 3062, 3117, 3170, 3184, 3199, 3740
Zero-point energy: 386 kJ/mol
Entropy at 298.15 K (vibrations below 60 cm^-1 counted as 60): 420.4 J/(mol K)
Rotational constants (GHz): 3.299, 0.593, 0.506

### CC(=O)c1cnc(Cl)nc1, C6H5ClN2O

Frequencies (harmonic, cm-1): 54, 76, 167, 168, 245, 311, 337, 406, 450, 478, 534, 601, 638, 646, 792, 820, 969, 970, 1012, 1046, 1051, 1113, 1203, 1216, 1272, 1311, 1392, 1404, 1445, 1477, 1488, 1584, 1626, 1755, 3046, 3116, 3170, 3186, 3203
Zero-point energy: 274 kJ/mol
Entropy at 298.15 K (vibrations below 60 cm^-1 counted as 60): 394.1 J/(mol K)
Rotational constants (GHz): 3.860, 0.586, 0.510

### CC(=O)c1ncc(C#N)cn1, C7H5N3O

Frequencies (harmonic, cm-1): 24, 69, 124, 152, 206, 221, 330, 378, 399, 453, 532, 543, 560, 591, 653, 659, 802, 831, 965, 979, 994, 1047, 1057, 1143, 1209, 1240, 1284, 1330, 1401, 1413, 1462, 1471, 1476, 1578, 1628, 1781, 2286, 3058, 3130, 3174, 3187, 3192
Zero-point energy: 293 kJ/mol
Entropy at 298.15 K (vibrations below 60 cm^-1 counted as 60): 406.9 J/(mol K)
Rotational constants (GHz): 3.827, 0.608, 0.526

### CC(=O)c1ncc(C(C)(C)C)cn1, C10H14N2O

Frequencies (harmonic, cm-1): 23, 54, 61, 143, 151, 183, 241, 244, 264, 286, 331, 335, 338, 384, 406, 408, 449, 496, 540, 568, 604, 650, 652, 798, 808, 866, 947, 957, 958, 965, 978, 998, 1046, 1048, 1054, 1056, 1132, 1172, 1216, 1247, 1248, 1302, 1318, 1342, 1397, 1402, 1403, 1420, 1434, 1464, 1472, 1476, 1489, 1491, 1496, 1512, 1515, 1527, 1589, 1625, 1777, 3031, 3032, 3035, 3058, 3109, 3110, 3111, 3115, 3116, 3117, 3130, 3166, 3170, 3191
Zero-point energy: 594 kJ/mol
Entropy at 298.15 K (vibrations below 60 cm^-1 counted as 60): 472.2 J/(mol K)
Rotational constants (GHz): 2.106, 0.411, 0.373

### CC(=O)c1ncc(CO)cn1, C7H8N2O2

Frequencies (harmonic, cm-1): 22, 33, 80, 152, 158, 211, 283, 321, 336, 399, 409, 472, 501, 588, 619, 651, 710, 805, 847, 939, 978, 997, 1002, 1046, 1054, 1080, 1144, 1202, 1224, 1257, 1286, 1332, 1369, 1400, 1414, 1437, 1462, 1470, 1476, 1513, 1599, 1633, 1778, 3030, 3058, 3100, 3130, 3156, 3172, 3182, 3838
Zero-point energy: 385 kJ/mol
Entropy at 298.15 K (vibrations below 60 cm^-1 counted as 60): 424.7 J/(mol K)
Rotational constants (GHz): 3.267, 0.586, 0.510

### CC(C)(C)c1cnc(C#N)nc1, C9H11N3

Frequencies (harmonic, cm-1): 52, 64, 133, 174, 231, 237, 275, 299, 311, 330, 334, 372, 407, 451, 494, 507, 559, 590, 637, 667, 814, 816, 868, 948, 958, 960, 966, 1000, 1048, 1054, 1056, 1151, 1217, 1248, 1248, 1295, 1299, 1324, 1398, 1405, 1418, 1435, 1462, 1490, 1491, 1496, 1513, 1516, 1527, 1586, 1623, 2296, 3033, 3033, 3037, 3111, 3112, 3113, 3116, 3118, 3119, 3176, 3203
Zero-point energy: 492 kJ/mol
Entropy at 298.15 K (vibrations below 60 cm^-1 counted as 60): 435.0 J/(mol K)
Rotational constants (GHz): 2.641, 0.503, 0.466